## Bonds broken and formed, computed (isolated molecules, 298.15 K, bond dissociation enthalpies in kJ/mol, from a machine-learned potential, ±2 kJ/mol)

C=CCNS(=O)(=O)CCO + C (methane) -> C=CCNS(=O)(=O)CC(C)O + [H][H] (hydrogen): ΔH 32.5 kJ/mol
  broken: C-H in C=CCNS(=O)(=O)CCO 388.7, C-H in C (methane) 438.0
  formed: C-C in C=CCNS(=O)(=O)CC(C)O 358.8, H-H in [H][H] (hydrogen) 435.4